# Computed geometry of COC(=O)NCc1ccn(/C=C/[C@@H]2CC[C@H]2C=O)n1, C13H17N3O3 (gas phase, Å, at the energy minimum)

Rotational constants (GHz): 0.884, 0.117, 0.114

36
COC(=O)NCc1ccn(/C=C/[C@@H]2CC[C@H]2C=O)n1
C 1.2219 1.0625 -1.4935
O -1.8283 -1.9130 4.3042
C 0.3314 6.1598 -2.6577
C 0.6959 3.8696 -2.8663
O 1.8912 4.0600 -2.8973
H 0.3627 -5.1248 1.7851
C -1.7959 -4.7364 2.3546
H -2.6485 -2.9346 1.4492
H -2.5774 -5.3664 1.9398
H -0.5182 6.8295 -2.5902
C 0.8829 1.4475 -2.8976
H 1.7904 1.6155 -3.4726
H 2.5043 1.0518 1.5095
C -0.5099 -4.5304 1.5267
H -0.7093 -4.6289 0.4599
C 2.1125 1.6978 -0.5990
H 0.3224 0.6376 -3.3579
C -0.1168 -2.0131 0.9490
N 1.1209 -0.0339 0.3212
O -0.2249 4.8465 -2.7360
C -2.0046 -3.1949 2.2925
H -1.5717 -5.0574 3.3711
C -0.5074 -3.0392 1.9467
H 0.0452 -2.9033 2.8774
H 0.9202 6.3768 -3.5447
H 1.1940 -0.9187 2.2028
H -0.8791 2.6220 -2.7238
H -3.5889 -2.7023 3.7537
C 2.0164 0.9615 0.5548
N 0.6241 0.0170 -0.9310
H -0.5485 -2.0640 -0.0437
C 0.7345 -1.0282 1.2303
H 0.9631 6.2547 -1.7783
C -2.5158 -2.5445 3.5369
N 0.0904 2.6611 -2.9848
H 2.7212 2.5628 -0.7910